# Tautomers, computed (gas phase, 298.15 K, ±1.9 kJ/mol)

tautomer A	tautomer B	ΔH (A to B) (kJ/mol)	ΔG (A to B) (kJ/mol)	B at equilibrium (%)
O=CCC(=O)Nc1cccc(S)c1	O=C(C=CO)NC1=CC=CC(=S)C1	87.2	91.0	<1
O=CCC(=O)Nc1cccc(S)c1	O=CCC(=O)NC1=CC(=S)CC=C1	96.2	96.0	<1
O=CCC(=O)Nc1cccc(S)c1	OC=CC(O)=NC1=CC(=S)CC=C1	147.3	149.9	<1
O=CCC(=O)Nc1cccc(S)c1	O=CCC(=O)N=C1C=CCC(=S)C1	147.7	148.0	<1
CN(C)c1cccc(O)n1	CN(C)c1cccc(=O)[nH]1	19.4	19.6	<1
CCc1nc(C(C)=O)cs1	C=C(O)c1csc(CC)n1	43.9	47.0	<1
CCc1nc(C(C)=O)cs1	C=C(O)C1=CSC(=CC)N1	141.3	141.6	<1
CCc1nc(C(C)=O)cs1	CC=C1NC(C(C)=O)=CS1	81.3	76.0	<1
O=C(CO)C(O)Br	OCC(O)=C(O)Br	61.7	58.9	<1
O=C(CO)C(O)Br	OC=C(O)C(O)Br	33.0	33.2	<1
O=C(CO)C(O)Br	O=C(Br)C(O)CO	-13.9	-15.3	>99
O=C(CO)C(O)Br	O=CC(O)C(O)Br	8.9	9.4	2
CC#CNC(=S)NC#N	CC#CNC(S)=NC#N	-0.7	0.3	47
CC#CNC(=S)NC#N	CC#CN=C(S)NC#N	15.0	14.9	<1
COCOC(=O)C(O)Cl	COCOC(O)=C(O)Cl	117.9	116.7	<1
COCOC(=O)C(O)Cl	COCOC(O)C(=O)Cl	34.2	33.3	<1
CC(=O)OC1CCN(C2CC2)C(=O)C1	CC(=O)OC1C=C(O)N(C2CC2)CC1	83.3	84.0	<1
CC(=O)OC1CCN(C2CC2)C(=O)C1	C=C(O)OC1CCN(C2CC2)C(=O)C1	110.4	113.6	<1
CC(=O)OC1CCN(C2CC2)C(=O)C1	C=C(O)OC1C=C(O)N(C2CC2)CC1	202.0	205.6	<1
Nc1nc2ccc(O)cc2[nH]1	NC1=NC2=CCC(=O)CC2=N1	77.8	75.1	<1
Nc1nc2ccc(O)cc2[nH]1	N=C1N=C2CC(O)=CC=C2N1	114.5	112.6	<1
Nc1nc2ccc(O)cc2[nH]1	N=c1[nH]c2ccc(O)cc2[nH]1	27.8	25.9	<1
Nc1nc2ccc(O)cc2[nH]1	N=c1[nH]c2c([nH]1)CC(=O)C=C2	103.7	99.4	<1